Bond dissociation enthalpies, calculated (isolated molecules, 298.15 K, ±3 kJ/mol):

O=P(O)(O)Oc1cccc(CC(F)(F)F)c1:

bond	radicals formed	bond dissociation enthalpy (kJ/mol)
O-P	O=[P](O)Oc1cccc(CC(F)(F)F)c1 + hydroxyl radical, [OH]	517
O-P	O=[P](O)O + [O]c1cccc(CC(F)(F)F)c1	385
C-O	[O]P(=O)(O)O + FC(F)(F)Cc1c[c]ccc1	446
C-C	O=P(O)(O)Oc1c[c]ccc1 + [CH2]C(F)(F)F	442
C-C	[CH2]c1cccc(OP(=O)(O)O)c1 + F[C](F)F	370
C-F	O=P(O)(O)Oc1cccc(C[C](F)F)c1 + fluorine atom, [F]	535
O-H	[O]P(=O)(O)Oc1cccc(CC(F)(F)F)c1 + hydrogen atom, [H]	484
C-H	O=P(O)(O)Oc1[c]ccc(CC(F)(F)F)c1 + hydrogen atom, [H]	483
C-H	O=P(O)(O)Oc1c[c]cc(CC(F)(F)F)c1 + hydrogen atom, [H]	474
C-H	O=P(O)(O)Oc1cc[c]c(CC(F)(F)F)c1 + hydrogen atom, [H]	477
C-H	O=P(O)(O)Oc1cccc([CH]C(F)(F)F)c1 + hydrogen atom, [H]	385
C-H	O=P(O)(O)Oc1[c]c(CC(F)(F)F)ccc1 + hydrogen atom, [H]	480

ClC(CCc1cccs1)c1ccccc1:

bond	radicals formed	bond dissociation enthalpy (kJ/mol)
C-Cl	chlorine atom, [Cl] + [CH](CCc1cccs1)c1ccccc1	307
C-C	Cl[CH]c1ccccc1 + [CH2]Cc1cccs1	330
C-C	[CH2]C(Cl)c1ccccc1 + [CH2]c1cccs1	320
C-C	[CH2]CC(Cl)c1ccccc1 + [c]1cccs1	458
C-C	Cl[CH]CCc1cccs1 + phenyl radical, [c]1ccccc1	423
C-H	Cl[C](CCc1cccs1)c1ccccc1 + hydrogen atom, [H]	360
C-H	ClC([CH]Cc1cccs1)c1ccccc1 + hydrogen atom, [H]	413
C-H	ClC(C[CH]c1cccs1)c1ccccc1 + hydrogen atom, [H]	357
C-H	ClC(CCc1[c]ccs1)c1ccccc1 + hydrogen atom, [H]	483
C-H	ClC(CCc1c[c]cs1)c1ccccc1 + hydrogen atom, [H]	483
C-H	ClC(CCc1cc[c]s1)c1ccccc1 + hydrogen atom, [H]	492
C-H	ClC(CCc1cccs1)c1[c]cccc1 + hydrogen atom, [H]	472
C-H	ClC(CCc1cccs1)c1c[c]ccc1 + hydrogen atom, [H]	472
C-H	ClC(CCc1cccs1)c1cc[c]cc1 + hydrogen atom, [H]	473

CNc1ccc(CN)cc1Cc1nccs1:

bond	radicals formed	bond dissociation enthalpy (kJ/mol)
C-N	methyl radical, [CH3] + [NH]c1ccc(CN)cc1Cc1nccs1	305
C-N	C[NH] + NCc1cc[c]c(Cc2nccs2)c1	435
C-C	CNc1cc[c]cc1Cc1nccs1 + [CH2]N	402
C-N	[CH2]c1ccc(NC)c(Cc2nccs2)c1 + amino radical, [NH2]	302
C-C	CNc1[c]cc(CN)cc1 + [CH2]c1nccs1	391
C-C	[CH2]c1cc(CN)ccc1NC + [c]1nccs1	396
C-H	[CH2]Nc1ccc(CN)cc1Cc1nccs1 + hydrogen atom, [H]	382
N-H	C[N]c1ccc(CN)cc1Cc1nccs1 + hydrogen atom, [H]	372
C-H	CNc1[c]cc(CN)cc1Cc1nccs1 + hydrogen atom, [H]	470
C-H	CNc1c[c]c(CN)cc1Cc1nccs1 + hydrogen atom, [H]	470
C-H	CNc1ccc([CH]N)cc1Cc1nccs1 + hydrogen atom, [H]	339
N-H	CNc1ccc(C[NH])cc1Cc1nccs1 + hydrogen atom, [H]	419
C-H	CNc1ccc(CN)[c]c1Cc1nccs1 + hydrogen atom, [H]	468
C-H	CNc1ccc(CN)cc1[CH]c1nccs1 + hydrogen atom, [H]	340
C-H	CNc1ccc(CN)cc1Cc1n[c]cs1 + hydrogen atom, [H]	479
C-H	CNc1ccc(CN)cc1Cc1nc[c]s1 + hydrogen atom, [H]	496

COC(=O)c1cc(N(C)C)on1:

bond	radicals formed	bond dissociation enthalpy (kJ/mol)
C-O	methyl radical, [CH3] + CN(C)c1cc(C([O])=O)no1	372
C-O	methoxy radical, C[O] + CN(C)c1cc([C]=O)no1	420
C-C	CO[C]=O + CN(C)c1c[c]no1	449
C-N	COC(=O)c1c[c]on1 + C[N]C	447
C-N	C[N]c1cc(C(=O)OC)no1 + methyl radical, [CH3]	291
C-H	[CH2]OC(=O)c1cc(N(C)C)on1 + hydrogen atom, [H]	416
C-H	COC(=O)c1[c]c(N(C)C)on1 + hydrogen atom, [H]	514
C-H	[CH2]N(C)c1cc(C(=O)OC)no1 + hydrogen atom, [H]	387

CCCN=CCCN:

bond	radicals formed	bond dissociation enthalpy (kJ/mol)
C-C	methyl radical, [CH3] + [CH2]CN=CCCN	379
C-C	ethyl radical, [CH2]C + [CH2]N=CCCN	329
C-N	[CH2]CC + [N]=CCCN	319
C-C	[CH]=NCCC + [CH2]CN	385
C-C	[CH2]C=NCCC + [CH2]N	305
C-N	[CH2]CC=NCCC + amino radical, [NH2]	366
C-H	[CH2]CCN=CCCN + hydrogen atom, [H]	425
C-H	C[CH]CN=CCCN + hydrogen atom, [H]	418
C-H	CC[CH]N=CCCN + hydrogen atom, [H]	368
C-H	CCCN=[C]CCN + hydrogen atom, [H]	406
C-H	CCCN=C[CH]CN + hydrogen atom, [H]	376
C-H	CCCN=CC[CH]N + hydrogen atom, [H]	386
N-H	CCCN=CCC[NH] + hydrogen atom, [H]	424